Calculated conformers (isolated molecules, atoms numbered as in the SMILES, hydrogens last, ±0.1 kcal/mol):

C=CO[C@H](Cl)/C=C\[S@](C)=O:

conformer: shape | relative energy (kcal/mol)
- 1: C1-C2-O3-C4 5°; C2-O3-C4-Cl5 -79°; O3-C4-C6-C7 -134°; C6-C7-S8-C9 126° | 0.00
- 2: C1-C2-O3-C4 7°; C2-O3-C4-Cl5 -78°; O3-C4-C6-C7 -148°; C6-C7-S8-C9 -105° | 0.03
- 3: C1-C2-O3-C4 170°; C2-O3-C4-Cl5 -72°; O3-C4-C6-C7 -150°; C6-C7-S8-C9 -105° | 0.83

19
C=CO[C@H](Cl)/C=C\[S@](C)=O conformer 1, 0.00 kcal/mol
C -1.075 -0.606 3.081
C 0.226 -0.694 2.823
O 0.822 -0.970 1.621
C -0.008 -1.084 0.515
Cl -0.824 -2.706 0.492
C 0.862 -1.022 -0.693
C 0.660 -0.300 -1.795
S -0.729 0.739 -2.165
C 0.252 2.209 -2.502
O -1.500 1.021 -0.932
H -1.845 -0.774 2.346
H -1.375 -0.363 4.088
H 0.984 -0.548 3.577
H -0.804 -0.349 0.517
H 1.737 -1.660 -0.642
H 1.349 -0.376 -2.629
H 0.912 2.022 -3.346
H -0.457 2.995 -2.749
H 0.813 2.465 -1.607

19
C=CO[C@H](Cl)/C=C\[S@](C)=O conformer 2, 0.03 kcal/mol
C 2.997 -0.238 -1.577
C 2.627 -1.400 -1.049
O 1.596 -1.631 -0.177
C 0.748 -0.577 0.103
Cl 1.515 0.582 1.279
C -0.482 -1.136 0.728
C -1.696 -0.608 0.587
S -2.034 0.833 -0.399
C -2.224 1.945 1.000
O -3.378 0.636 -0.985
H 2.534 0.706 -1.338
H 3.824 -0.238 -2.267
H 3.128 -2.330 -1.269
H 0.542 0.021 -0.783
H -0.326 -2.014 1.341
H -2.579 -1.039 1.043
H -2.506 2.913 0.591
H -1.274 2.012 1.527
H -3.013 1.564 1.645

19
C=CO[C@H](Cl)/C=C\[S@](C)=O conformer 3, 0.83 kcal/mol
C -1.736 3.733 0.922
C -1.119 2.728 0.317
O -0.928 1.529 0.961
C -0.465 0.501 0.165
Cl -1.784 -0.087 -0.952
C -0.049 -0.620 1.050
C 0.919 -1.486 0.754
S 1.889 -1.412 -0.735
C 1.058 -2.788 -1.539
O 3.246 -1.875 -0.372
H -2.128 3.629 1.922
H -1.843 4.673 0.406
H -0.720 2.784 -0.687
H 0.325 0.827 -0.509
H -0.609 -0.709 1.972
H 1.210 -2.289 1.422
H 1.566 -2.948 -2.487
H 0.015 -2.522 -1.702
H 1.152 -3.669 -0.907

C=CO[C@H](F)/C=C/B(O)O:

- 1: C1-C2-O3-C4 12°; C2-O3-C4-F5 -75°; O3-C4-C6-C7 -128°; C6-C7-B8-O9 -172°; C7-B8-O9-H17 -180° | 0.00
- 2: C1-C2-O3-C4 172°; C2-O3-C4-F5 -74°; O3-C4-C6-C7 -16°; C6-C7-B8-O9 -16°; C7-B8-O9-H17 -4° | 1.21
- 3: C1-C2-O3-C4 12°; C2-O3-C4-F5 -74°; O3-C4-C6-C7 -125°; C6-C7-B8-O9 -1°; C7-B8-O9-H17 180° | 2.10
- 4: C1-C2-O3-C4 172°; C2-O3-C4-F5 -72°; O3-C4-C6-C7 -126°; C6-C7-B8-O9 -179°; C7-B8-O9-H17 180° | 2.71
- 5: C1-C2-O3-C4 177°; C2-O3-C4-F5 60°; O3-C4-C6-C7 -19°; C6-C7-B8-O9 0°; C7-B8-O9-H17 180° | 3.67

18
C=CO[C@H](F)/C=C/B(O)O conformer 1, 0.00 kcal/mol
C 1.470 0.577 3.276
C 0.895 1.467 2.473
O 0.617 1.322 1.139
C 0.721 0.047 0.611
F 2.061 -0.283 0.475
C 0.086 0.046 -0.736
C -0.851 -0.832 -1.104
B -1.533 -0.853 -2.509
O -2.581 -1.699 -2.685
O -1.143 -0.078 -3.563
H 1.841 -0.376 2.936
H 1.596 0.836 4.315
H 0.573 2.440 2.812
H 0.282 -0.690 1.286
H 0.450 0.827 -1.396
H -1.166 -1.569 -0.372
H -2.937 -1.650 -3.575
H -0.380 0.469 -3.382

18
C=CO[C@H](F)/C=C/B(O)O conformer 2, 1.21 kcal/mol
C 0.470 -3.116 1.984
C -0.269 -2.020 1.880
O -0.171 -1.203 0.782
C -1.102 -0.193 0.718
F -2.338 -0.718 0.365
C -0.710 0.815 -0.313
C 0.510 0.926 -0.845
B 0.898 2.008 -1.902
O -0.010 2.736 -2.619
O 2.219 2.235 -2.120
H 1.149 -3.407 1.198
H 0.390 -3.726 2.868
H -0.973 -1.699 2.637
H -1.252 0.261 1.702
H -1.522 1.485 -0.581
H 1.267 0.232 -0.501
H -0.917 2.477 -2.464
H 2.362 2.907 -2.790

18
C=CO[C@H](F)/C=C/B(O)O conformer 3, 2.10 kcal/mol
C 2.013 2.415 1.948
C 1.632 1.194 2.315
O 0.650 0.426 1.752
C 0.141 0.853 0.536
F -0.681 1.950 0.746
C -0.667 -0.250 -0.054
C -0.446 -0.729 -1.282
B -1.301 -1.872 -1.903
O -2.304 -2.411 -1.150
O -0.991 -2.265 -3.174
H 1.532 2.975 1.162
H 2.827 2.875 2.484
H 2.088 0.665 3.137
H 0.946 1.185 -0.122
H -1.458 -0.641 0.575
H 0.360 -0.297 -1.865
H -2.807 -3.108 -1.572
H -1.535 -2.966 -3.534

18
C=CO[C@H](F)/C=C/B(O)O conformer 4, 2.71 kcal/mol
C 1.858 -3.577 0.552
C 1.570 -2.525 -0.203
O 1.013 -1.394 0.333
C 0.920 -0.322 -0.537
F 2.192 0.186 -0.755
C 0.070 0.729 0.085
C -1.003 1.246 -0.520
B -1.886 2.346 0.138
O -2.966 2.792 -0.570
O -1.535 2.797 1.378
H 2.274 -4.457 0.092
H 1.686 -3.566 1.617
H 1.745 -2.496 -1.271
H 0.545 -0.636 -1.514
H 0.377 1.058 1.070
H -1.265 0.880 -1.508
H -3.491 3.465 -0.137
H -2.103 3.472 1.749

C=CO[C@H](F)/C=C\B(O)O:

- 1: C1-C2-O3-C4 11°; C2-O3-C4-F5 -74°; O3-C4-C6-C7 -171°; C6-C7-B8-O9 151°; C7-B8-O9-H17 179° | 0.00
- 2: C1-C2-O3-C4 12°; C2-O3-C4-F5 -76°; O3-C4-C6-C7 -129°; C6-C7-B8-O9 1°; C7-B8-O9-H17 -180° | 1.10
- 3: C1-C2-O3-C4 12°; C2-O3-C4-F5 -75°; O3-C4-C6-C7 -129°; C6-C7-B8-O9 4°; C7-B8-O9-H17 -179° | 3.56

18
C=CO[C@H](F)/C=C\B(O)O conformer 1, 0.00 kcal/mol
C 2.341 -0.639 -1.931
C 1.172 -0.516 -2.551
O -0.071 -0.440 -1.976
C -0.121 -0.255 -0.614
F 0.237 -1.456 0.028
C -1.520 0.115 -0.236
C -1.875 0.529 0.986
B -0.937 0.696 2.233
O -1.292 1.639 3.147
O 0.190 -0.035 2.454
H 3.235 -0.659 -2.534
H 2.441 -0.742 -0.863
H 1.081 -0.464 -3.625
H 0.628 0.471 -0.291
H -2.234 0.039 -1.046
H -2.918 0.796 1.119
H -0.677 1.665 3.883
H 0.320 -0.743 1.817

18
C=CO[C@H](F)/C=C\B(O)O conformer 2, 1.10 kcal/mol
C 2.182 0.550 -2.217
C 1.466 1.567 -1.745
O 0.225 1.511 -1.170
C -0.251 0.253 -0.831
F -0.661 -0.404 -1.984
C -1.450 0.452 0.033
C -1.658 -0.119 1.226
B -0.730 -1.102 2.012
O 0.483 -1.484 1.524
O -1.106 -1.614 3.222
H 3.157 0.761 -2.623
H 1.824 -0.467 -2.234
H 1.812 2.589 -1.775
H 0.530 -0.352 -0.378
H -2.185 1.122 -0.400
H -2.600 0.144 1.702
H 0.927 -2.089 2.122
H -1.966 -1.317 3.515

18
C=CO[C@H](F)/C=C\B(O)O conformer 3, 3.56 kcal/mol
C -0.429 -2.933 -1.001
C -1.276 -1.998 -1.424
O -1.591 -0.821 -0.803
C -0.787 -0.446 0.265
F -1.106 -1.228 1.368
C -1.112 0.971 0.596
C -0.229 1.968 0.730
B 1.323 1.934 0.578
O 1.971 0.792 0.192
O 1.964 3.109 0.853
H 0.089 -2.879 -0.057
H -0.275 -3.798 -1.625
H -1.828 -2.087 -2.347
H 0.262 -0.622 0.042
H -2.172 1.145 0.743
H -0.644 2.936 0.993
H 2.924 0.865 0.136
H 2.917 3.091 0.762